**Computed reaction enthalpies from bond strengths (gas phase, 298.15 K, bond dissociation enthalpies in kJ/mol, from a machine-learned potential, ±2 kJ/mol)**

C=CC(=O)CC(C)(C)C + Cl (hydrogen chloride) -> C=CCl (vinyl chloride) + CC(C)(C)CC=O: ΔH 58.7 kJ/mol
  broken: C-C in C=CC(=O)CC(C)(C)C 392.4, Cl-H in Cl (hydrogen chloride) 431.1
  formed: C-Cl in C=CCl (vinyl chloride) 396.0, C-H in CC(C)(C)CC=O 368.8

CC(N)(O)C(N)=O + [H][H] (hydrogen) -> CC(N)O + NC=O (formamide): ΔH 12.0 kJ/mol
  broken: C-C in CC(N)(O)C(N)=O 361.4, H-H in [H][H] (hydrogen) 435.4
  formed: C-H in CC(N)O 392.2, C-H in NC=O (formamide) 392.6